Effects of one substituent (calculated, isolated molecules, 298.15 K, from a machine-learned potential, ±0.5 kcal/mol)

**Bond dissociation enthalpy**

substituent: molecule, product, bond dissociation enthalpy (kcal/mol)
mercapto: O=C(CS)Nc1cccc(Br)c1, O=C(CS)Nc1c[c]cc(Br)c1 + [H], 112.7
chloro: O=C(CCl)Nc1cccc(Br)c1, O=C(CCl)Nc1c[c]cc(Br)c1 + [H], 112.8
ethyl: CCCC(=O)Nc1cccc(Br)c1, CCCC(=O)Nc1c[c]cc(Br)c1 + [H], 112.7
formyl: O=CCC(=O)Nc1cccc(Br)c1, O=CCC(=O)Nc1c[c]cc(Br)c1 + [H], 112.7
acetoxy: CC(=O)OCC(=O)Nc1cccc(Br)c1, CC(=O)OCC(=O)Nc1c[c]cc(Br)c1 + [H], 112.7
cyano: N#CCC(=O)Nc1cccc(Br)c1, N#CCC(=O)Nc1c[c]cc(Br)c1 + [H], 113.0
fluoro: O=C(CF)Nc1cccc(Br)c1, O=C(CF)Nc1c[c]cc(Br)c1 + [H], 112.8
ethynyl: C#CCC(=O)Nc1cccc(Br)c1, C#CCC(=O)Nc1c[c]cc(Br)c1 + [H], 112.7
cyclopropyl: O=C(CC1CC1)Nc1cccc(Br)c1, O=C(CC1CC1)Nc1c[c]cc(Br)c1 + [H], 112.6
tert-butyl: CC(C)(C)CC(=O)Nc1cccc(Br)c1, CC(C)(C)CC(=O)Nc1c[c]cc(Br)c1 + [H], 112.6
methylsulfonyl: CS(=O)(=O)CC(=O)Nc1cccc(Br)c1, CS(=O)(=O)CC(=O)Nc1c[c]cc(Br)c1 + [H], 112.9
acetyl: CC(=O)CC(=O)Nc1cccc(Br)c1, CC(=O)CC(=O)Nc1c[c]cc(Br)c1 + [H], 112.6
methylthio: CSCC(=O)Nc1cccc(Br)c1, CSCC(=O)Nc1c[c]cc(Br)c1 + [H], 112.7
benzyl: O=C(CCc1ccccc1)Nc1cccc(Br)c1, O=C(CCc1ccccc1)Nc1c[c]cc(Br)c1 + [H], 112.7
isopropyl: CC(C)CC(=O)Nc1cccc(Br)c1, CC(C)CC(=O)Nc1c[c]cc(Br)c1 + [H], 112.7
aminomethyl: NCCC(=O)Nc1cccc(Br)c1, NCCC(=O)Nc1c[c]cc(Br)c1 + [H], 112.5
trifluoromethyl: O=C(CC(F)(F)F)Nc1cccc(Br)c1, O=C(CC(F)(F)F)Nc1c[c]cc(Br)c1 + [H], 112.9
dimethylamino: CN(C)CC(=O)Nc1cccc(Br)c1, CN(C)CC(=O)Nc1c[c]cc(Br)c1 + [H], 112.6
hydroxymethyl: O=C(CCO)Nc1cccc(Br)c1, O=C(CCO)Nc1c[c]cc(Br)c1 + [H], 112.8
hydroxy: O=C(CO)Nc1cccc(Br)c1, O=C(CO)Nc1c[c]cc(Br)c1 + [H], 112.7

substituent: molecule, product, bond dissociation enthalpy (kcal/mol)
trifluoromethyl: COC(=O)COC(=O)C(O)C(F)(F)F, COC(=O)C[O] + O=[C]C(O)C(F)(F)F, 103.9
carboxy: COC(=O)COC(=O)C(O)C(=O)O, COC(=O)C[O] + O=[C]C(O)C(=O)O, 102.5
tert-butyl: COC(=O)COC(=O)C(O)C(C)(C)C, COC(=O)C[O] + CC(C)(C)C(O)[C]=O, 102.8
nitro: COC(=O)COC(=O)C(O)[N+](=O)[O-], COC(=O)C[O] + O=[C]C(O)[N+](=O)[O-], 104.1
methoxycarbonyl: COC(=O)COC(=O)C(O)C(=O)OC, COC(=O)C[O] + COC(=O)C(O)[C]=O, 102.1
cyclopropyl: COC(=O)COC(=O)C(O)C1CC1, COC(=O)C[O] + O=[C]C(O)C1CC1, 103.5
chloro: COC(=O)COC(=O)C(O)Cl, COC(=O)C[O] + O=[C]C(O)Cl, 103.9
hydroxymethyl: COC(=O)COC(=O)C(O)CO, COC(=O)C[O] + O=[C]C(O)CO, 104.3
ethynyl: C#CC(O)C(=O)OCC(=O)OC, C#CC(O)[C]=O + COC(=O)C[O], 102.9
isopropyl: COC(=O)COC(=O)C(O)C(C)C, COC(=O)C[O] + CC(C)C(O)[C]=O, 103.7
methylthio: COC(=O)COC(=O)C(O)SC, COC(=O)C[O] + CSC(O)[C]=O, 103.5
methyl: COC(=O)COC(=O)C(C)O, COC(=O)C[O] + CC(O)[C]=O, 103.1
benzyl: COC(=O)COC(=O)C(O)Cc1ccccc1, COC(=O)C[O] + O=[C]C(O)Cc1ccccc1, 103.4
acetoxy: COC(=O)COC(=O)C(O)OC(C)=O, COC(=O)C[O] + CC(=O)OC(O)[C]=O, 101.7
bromo: COC(=O)COC(=O)C(O)Br, COC(=O)C[O] + O=[C]C(O)Br, 103.7
dimethylamino: COC(=O)COC(=O)C(O)N(C)C, COC(=O)C[O] + CN(C)C(O)[C]=O, 102.4
fluoro: COC(=O)COC(=O)C(O)F, COC(=O)C[O] + O=[C]C(O)F, 103.4
amino: COC(=O)COC(=O)C(N)O, COC(=O)C[O] + NC(O)[C]=O, 102.9
mercapto: COC(=O)COC(=O)C(O)S, COC(=O)C[O] + O=[C]C(O)S, 103.0
acetamido: COC(=O)COC(=O)C(O)NC(C)=O, COC(=O)C[O] + CC(=O)NC(O)[C]=O, 102.7

**Deprotonation enthalpy**

substituent: molecule, product, deprotonation enthalpy (kcal/mol)
formyl: O=CC[SiH3], O=C[CH-][SiH3], 351.4
methylsulfinyl: CS(=O)C[SiH3], CS(=O)[CH-][SiH3], 359.2
acetyl: CC(=O)C[SiH3], CC(=O)[CH-][SiH3], 354.1
carboxy: O=C(O)C[SiH3], O=C(O)[CH-][SiH3], 353.6
carbamoyl: NC(=O)C[SiH3], NC(=O)[CH-][SiH3], 359.5
cyano: N#CC[SiH3], N#C[CH-][SiH3], 354.9
nitro: O=[N+]([O-])C[SiH3], O=[N+]([O-])[CH-][SiH3], 341.1
methylsulfonyl: CS(=O)(=O)C[SiH3], CS(=O)(=O)[CH-][SiH3], 350.6
methoxycarbonyl: COC(=O)C[SiH3], COC(=O)[CH-][SiH3], 356.9